Computed enthalpies of isomers of C5H4F3NO (isolated molecules, 298.15 K, from a machine-learned potential, ±0.02 eV)

isomer,enthalpy above the lowest of these (eV)
Oc1ccc(C(F)(F)F)[nH]1,0.000
N#CCCC(=O)C(F)(F)F,0.261
O=C/C=C\C=N\C(F)(F)F,0.979
C#C/C=N/COC(F)(F)F,2.153
C#CN1C[C@H]1OC(F)(F)F,3.059